# Vibrations (computed, gas phase, harmonic)

## N#Cc1nc(/C=N\O)sc1/C=C\[C@H]1CCCCc2ccccc21, C18H17N3OS

Vibrational wavenumbers, cm⁻¹: 18, 22, 52, 70, 74, 86, 106, 121, 129, 146, 159, 189, 235, 250, 272, 291, 321, 324, 340, 364, 401, 421, 448, 454, 478, 489, 499, 505, 517, 519, 541, 585, 612, 630, 648, 691, 700, 732, 759, 761, 771, 787, 807, 813, 850, 859, 878, 907, 926, 942, 956, 962, 979, 989, 996, 1013, 1040, 1075, 1078, 1096, 1121, 1128, 1160, 1177, 1179, 1195, 1222, 1240, 1249, 1258, 1270, 1292, 1306, 1310, 1320, 1333, 1339, 1348, 1370, 1374, 1382, 1391, 1408, 1436, 1472, 1483, 1485, 1491, 1496, 1501, 1528, 1532, 1626, 1651, 1683, 1690, 2286, 3015, 3020, 3026, 3030, 3048, 3069, 3072, 3080, 3081, 3140, 3166, 3169, 3182, 3194, 3205, 3212, 3837
Zero-point energy: 831 kJ/mol
Entropy at 298.15 K (vibrations below 60 cm^-1 counted as 60): 612.8 J/(mol K)
Rotational constants (GHz): 0.361, 0.158, 0.133

## N#Cc1nc(C[C@H](Nc2ccccc2)N2CCC2)no1, C14H15N5O

Vibrational wavenumbers, cm⁻¹: 20, 28, 43, 52, 59, 79, 117, 131, 151, 164, 182, 226, 261, 312, 328, 348, 377, 416, 443, 457, 498, 532, 547, 572, 605, 626, 649, 689, 704, 710, 738, 768, 770, 832, 841, 847, 881, 903, 923, 928, 940, 950, 979, 996, 1009, 1014, 1020, 1050, 1050, 1068, 1085, 1106, 1130, 1147, 1171, 1175, 1200, 1218, 1224, 1232, 1234, 1276, 1281, 1295, 1298, 1305, 1326, 1342, 1362, 1371, 1390, 1397, 1466, 1478, 1493, 1505, 1530, 1533, 1542, 1555, 1609, 1640, 1654, 2306, 2980, 2996, 3002, 3061, 3093, 3100, 3109, 3124, 3161, 3165, 3181, 3190, 3197, 3210, 3550
Zero-point energy: 735 kJ/mol
Entropy at 298.15 K (vibrations below 60 cm^-1 counted as 60): 567.0 J/(mol K)
Rotational constants (GHz): 0.404, 0.254, 0.180

## N#Cc1nc(Cl)cnc1C(=O)O, C6H2ClN3O2

Vibrational wavenumbers, cm⁻¹: 53, 81, 140, 143, 173, 271, 299, 335, 370, 430, 470, 485, 572, 625, 640, 683, 684, 722, 758, 835, 939, 940, 1089, 1171, 1210, 1238, 1287, 1370, 1397, 1460, 1574, 1590, 1845, 2290, 3214, 3676
Zero-point energy: 210 kJ/mol
Entropy at 298.15 K (vibrations below 60 cm^-1 counted as 60): 417.8 J/(mol K)
Rotational constants (GHz): 1.475, 0.562, 0.407

## N#Cc1nc(Cl)n(B(O)O)n1, C3H2BClN4O2

Vibrational wavenumbers, cm⁻¹: 63, 98, 118, 152, 166, 282, 287, 342, 425, 486, 487, 529, 581, 615, 639, 654, 706, 717, 746, 1008, 1030, 1049, 1114, 1206, 1334, 1373, 1433, 1466, 1517, 1540, 2308, 3804, 3871
Zero-point energy: 192 kJ/mol
Entropy at 298.15 K (vibrations below 60 cm^-1 counted as 60): 411.3 J/(mol K)
Rotational constants (GHz): 1.459, 0.727, 0.485

## N#Cc1nc(F)c(Oc2nnsn2)nc1F, C6F2N6OS

Vibrational wavenumbers, cm⁻¹: 20, 43, 62, 82, 132, 161, 212, 245, 274, 355, 385, 428, 448, 493, 508, 522, 539, 557, 598, 640, 696, 714, 728, 758, 782, 807, 849, 884, 942, 1043, 1181, 1221, 1241, 1259, 1360, 1410, 1475, 1489, 1517, 1632, 1637, 2293
Zero-point energy: 195 kJ/mol
Entropy at 298.15 K (vibrations below 60 cm^-1 counted as 60): 473.5 J/(mol K)
Rotational constants (GHz): 1.056, 0.271, 0.227

## N#Cc1nc(N[C@H](N)C(=O)O)c([N+](=O)[O-])nc1C#N, C8H5N7O4

Vibrational wavenumbers, cm⁻¹: 28, 34, 55, 68, 72, 102, 109, 127, 145, 184, 222, 242, 285, 317, 328, 346, 380, 398, 436, 459, 471, 502, 538, 544, 550, 589, 632, 665, 689, 704, 728, 748, 764, 775, 802, 809, 865, 894, 932, 1076, 1109, 1151, 1175, 1206, 1233, 1246, 1295, 1352, 1370, 1380, 1412, 1428, 1459, 1526, 1571, 1610, 1649, 1673, 1852, 2289, 2292, 3053, 3510, 3542, 3602, 3625
Zero-point energy: 402 kJ/mol
Entropy at 298.15 K (vibrations below 60 cm^-1 counted as 60): 555.1 J/(mol K)
Rotational constants (GHz): 0.556, 0.260, 0.182